Calculated electron affinities of radicals (isolated molecules, 298.15 K, from a machine-learned potential, ±0.5 kcal/mol)

| radical | anion | electron affinity (kcal/mol) |
| --- | --- | --- |
| [NH]Nc1nc[nH]c1N | [NH-]Nc1nc[nH]c1N | 9.4 |
| [NH]Nc1cocn1 | [NH-]Nc1cocn1 | 12.3 |
| [NH]Nc1nn[nH]n1 | [NH-]Nc1nn[nH]n1 | 14.9 |
| [NH]Nc1csc(Cl)c1 | [NH-]Nc1csc(Cl)c1 | 16.3 |
| [NH]Nc1ncon1 | [NH-]Nc1ncon1 | 18.7 |
| [NH]Nc1ncccn1 | [NH-]Nc1ncccn1 | 19.4 |
| [NH]Nc1conn1 | [NH-]Nc1conn1 | 20.7 |
| [NH]Nc1cnsn1 | [NH-]Nc1cnsn1 | 23.0 |
| [NH]Nc1nc(Cl)co1 | [NH-]Nc1nc(Cl)co1 | 23.5 |
| N[N]c1cocn1 | N[N-]c1cocn1 | 24.9 |
| [NH]c1[nH]cnc1NN | [NH-]c1[nH]cnc1NN | 26.5 |
| N[N]c1csc(Cl)c1 | N[N-]c1csc(Cl)c1 | 29.7 |
| N[N]c1nn[nH]n1 | N[N-]c1nn[nH]n1 | 30.2 |
| [NH]Nc1cnns1 | [NH-]Nc1cnns1 | 32.1 |
| N[N]c1conn1 | N[N-]c1conn1 | 32.5 |
| N[N]c1cnsc1CO | N[N-]c1cnsc1CO | 34.0 |
| N[N]c1ncon1 | N[N-]c1ncon1 | 34.9 |
| N[N]c1ncccn1 | N[N-]c1ncccn1 | 36.6 |
| [NH]Nc1cnncn1 | [NH-]Nc1cnncn1 | 36.8 |
| NNC1=C(N)[N]C=N1 | NNc1nc[n-]c1N | 40.4 |
| N[N]c1nc(Cl)co1 | N[N-]c1nc(Cl)co1 | 40.7 |
| N[N]c1cnns1 | N[N-]c1cnns1 | 46.4 |
| N[N]c1cnncn1 | N[N-]c1cnncn1 | 52.3 |
| NNc1cnsc1C[O] | NNc1cnsc1C[O-] | 67.1 |
| NNC1=N[N]N=N1 | NNc1nn[n-]n1 | 77.0 |